## Bond lengths and angles (calculated, gas phase, atoms numbered as in the SMILES, hydrogens last)

### C1CC(C[C@]23CCC[C@H]2[C@@H]2SCC[C@@H]2NC3)C1

bond	length (Å)
C1-C2	1.543
C2-C3	1.546
C3-C4	1.517
C4-C5	1.531
C5-C6	1.535
C6-C7	1.537
C7-C8	1.542
C8-C9	1.542
C9-C10	1.530
C10-S11	1.834
S11-C12	1.825
C12-C13	1.527
C13-C14	1.520
C14-N15	1.456
N15-C16	1.459
C3-C17	1.552
C17-C1	1.543
C9-C5	1.546
C14-C10	1.537
C16-C5	1.535

angle	value (degrees)
C2-C1-C17	88.0
C1-C2-C3	88.6
C2-C3-C4	116.7
C2-C3-C17	87.6
C4-C3-C17	120.8
C3-C4-C5	116.3
C4-C5-C6	111.4
C4-C5-C9	112.7
C4-C5-C16	111.8
C6-C5-C9	102.1
C6-C5-C16	110.0
C9-C5-C16	108.5
C5-C6-C7	106.3
C6-C7-C8	105.7

### C1CC(C[C@H]2CN[C@@H]3CCS[C@H]3C2)C1

bond	length (Å)
C1-C2	1.544
C2-C3	1.546
C3-C4	1.513
C4-C5	1.526
C5-C6	1.527
C6-N7	1.463
N7-C8	1.451
C8-C9	1.515
C9-C10	1.531
C10-S11	1.837
S11-C12	1.816
C12-C13	1.516
C3-C14	1.547
C14-C1	1.544
C13-C5	1.534
C12-C8	1.519

angle	value (degrees)
C2-C1-C14	88.2
C1-C2-C3	88.3
C2-C3-C4	118.7
C2-C3-C14	88.0
C4-C3-C14	118.5
C3-C4-C5	113.9
C4-C5-C6	110.0
C4-C5-C13	112.3
C6-C5-C13	110.4
C5-C6-N7	111.3
C6-N7-C8	109.7
N7-C8-C9	115.5
N7-C8-C12	108.2
C9-C8-C12	105.2

### C1C[C@H](CCC[C@@]23CCCC[C@H]2CSC3)[C@H]2CC[C@H]2C1

bond	length (Å)
C1-C2	1.538
C2-C3	1.539
C3-C4	1.526
C4-C5	1.528
C5-C6	1.526
C6-C7	1.540
C7-C8	1.530
C8-C9	1.529
C9-C10	1.528
C10-C11	1.530
C11-C12	1.522
C12-C13	1.520
C13-S14	1.826
S14-C15	1.830
C3-C16	1.521
C16-C17	1.547
C17-C18	1.546
C18-C19	1.546
C19-C20	1.523
C20-C1	1.526
C12-C7	1.541
C19-C16	1.556
C15-C7	1.530

angle	value (degrees)
C2-C1-C20	111.0
C1-C2-C3	113.3
C2-C3-C4	111.7
C2-C3-C16	110.2
C4-C3-C16	111.7
C3-C4-C5	114.6
C4-C5-C6	112.6
C5-C6-C7	115.1
C6-C7-C8	112.0
C6-C7-C12	111.6
C6-C7-C15	109.7
C8-C7-C12	107.8
C8-C7-C15	112.5
C12-C7-C15	102.9

### C1C[C@H](CCC[C@@]23CCCC[C@H]2CSC3)[C@@H]2CC[C@@H]2C1

bond	length (Å)
C1-C2	1.524
C2-C3	1.527
C3-C4	1.526
C4-C5	1.524
C5-C6	1.525
C6-C7	1.540
C7-C8	1.530
C8-C9	1.529
C9-C10	1.528
C10-C11	1.530
C11-C12	1.522
C12-C13	1.520
C13-S14	1.827
S14-C15	1.830
C3-C16	1.523
C16-C17	1.548
C17-C18	1.547
C18-C19	1.547
C19-C20	1.527
C20-C1	1.524
C12-C7	1.541
C19-C16	1.553
C15-C7	1.530

angle	value (degrees)
C2-C1-C20	109.7
C1-C2-C3	111.7
C2-C3-C4	111.1
C2-C3-C16	111.8
C4-C3-C16	111.8
C3-C4-C5	114.2
C4-C5-C6	111.6
C5-C6-C7	115.3
C6-C7-C8	112.1
C6-C7-C12	111.6
C6-C7-C15	109.6
C8-C7-C12	107.9
C8-C7-C15	112.6
C12-C7-C15	102.8

### C1CC(CCC[C@H]2CC[C@@H]3NCCOC[C@H]3C2)C1

bond	length (Å)
C1-C2	1.544
C2-C3	1.548
C3-C4	1.512
C4-C5	1.523
C5-C6	1.523
C6-C7	1.526
C7-C8	1.528
C8-C9	1.526
C9-C10	1.526
C10-N11	1.463
N11-C12	1.457
C12-C13	1.522
C13-O14	1.412
O14-C15	1.417
C15-C16	1.528
C16-C17	1.527
C3-C18	1.545
C18-C1	1.544
C17-C7	1.528
C16-C10	1.526

angle	value (degrees)
C2-C1-C18	88.2
C1-C2-C3	88.3
C2-C3-C4	118.6
C2-C3-C18	88.0
C4-C3-C18	119.3
C3-C4-C5	112.6
C4-C5-C6	112.7
C5-C6-C7	114.8
C6-C7-C8	112.5
C6-C7-C17	110.6
C8-C7-C17	110.4
C7-C8-C9	112.1
C8-C9-C10	110.9
C9-C10-N11	114.1

### C1C[C@H](CN[C@@H]2OC[C@H]3CSCC[C@H]32)[C@H]2COCN[C@@H]2C1

bond	length (Å)
C1-C2	1.526
C2-C3	1.530
C3-C4	1.534
C4-N5	1.457
N5-C6	1.431
C6-O7	1.443
O7-C8	1.429
C8-C9	1.527
C9-C10	1.522
C10-S11	1.805
S11-C12	1.805
C12-C13	1.520
C13-C14	1.528
C3-C15	1.530
C15-C16	1.547
C16-O17	1.416
O17-C18	1.420
C18-N19	1.451
N19-C20	1.461
C20-C21	1.514
C21-C1	1.526
C14-C6	1.527
C20-C15	1.531
C14-C9	1.535

angle	value (degrees)
C2-C1-C21	111.8
C1-C2-C3	113.3
C2-C3-C4	110.5
C2-C3-C15	108.9
C4-C3-C15	110.8
C3-C4-N5	117.8
C4-N5-C6	116.5
N5-C6-O7	115.2
N5-C6-C14	112.2
O7-C6-C14	103.7
C6-O7-C8	109.9
O7-C8-C9	106.4
C8-C9-C10	115.7
C8-C9-C14	101.8